Electron affinities of radicals, calculated (gas phase, 298.15 K, from a machine-learned potential, ±0.02 eV)

{"radical": "[NH]Cc1cc(CO)c(N)o1", "anion": "[NH-]Cc1cc(CO)c(N)o1", "electron_affinity_ev": 0.981}
{"radical": "[NH]c1oc(CN)cc1CO", "anion": "[NH-]c1oc(CN)cc1CO", "electron_affinity_ev": 1.680}
{"radical": "[NH]Cc1cc(C(=O)O)oc1C=O", "anion": "[NH-]Cc1cc(C(=O)O)oc1C=O", "electron_affinity_ev": 1.764}
{"radical": "[NH]c1oc(C(N)=O)cc1CN", "anion": "[NH-]c1oc(C(N)=O)cc1CN", "electron_affinity_ev": 2.068}
{"radical": "NCc1cc(C[O])c(N)o1", "anion": "NCc1cc(C[O-])c(N)o1", "electron_affinity_ev": 2.453}
{"radical": "N#Cc1ccoc1C[O]", "anion": "N#Cc1ccoc1C[O-]", "electron_affinity_ev": 2.541}
{"radical": "N#Cc1oc(C2CC2)cc1[O]", "anion": "N#Cc1oc(C2CC2)cc1[O-]", "electron_affinity_ev": 2.687}
{"radical": "[NH]C(=O)c1cc(CN)c(N)o1", "anion": "[NH-]C(=O)c1cc(CN)c(N)o1", "electron_affinity_ev": 2.800}
{"radical": "[NH]C(=O)c1cc(C2CC2)c(-c2ccccc2)o1", "anion": "[NH-]C(=O)c1cc(C2CC2)c(-c2ccccc2)o1", "electron_affinity_ev": 3.103}
{"radical": "[NH]C(=O)c1oc(C(N)=O)cc1F", "anion": "[NH-]C(=O)c1oc(C(N)=O)cc1F", "electron_affinity_ev": 3.461}
{"radical": "[NH]C(=O)c1cc(C(F)(F)F)c(Cl)o1", "anion": "[NH-]C(=O)c1cc(C(F)(F)F)c(Cl)o1", "electron_affinity_ev": 3.524}
{"radical": "NCc1cc(C([O])=O)oc1C=O", "anion": "NCc1cc(C(=O)[O-])oc1C=O", "electron_affinity_ev": 4.199}